**Bond dissociation enthalpies, calculated (gas phase, 298.15 K, some bonds left out, machine-learned potential, ±0.4 kcal/mol)**

CC(C)CC(O)[SiH3]:

bond,radicals formed,bond dissociation enthalpy (kcal/mol)
C-Si,CC(C)C[CH]O + [SiH3],76.2
C-C,[CH2]C(C)C + O[CH][SiH3],79.5
C-C,C[CH]C (isopropyl radical) + [CH2]C(O)[SiH3],84.7
C-C,[CH3] (methyl radical) + C[CH]CC(O)[SiH3],87.1
C-O,CC(C)C[CH][SiH3] + [OH] (hydroxyl radical),87.1
C-H,CC(C)C[C](O)[SiH3] + [H] (hydrogen atom),87.9
Si-H,CC(C)CC(O)[SiH2] + [H] (hydrogen atom),91.9
C-H,C[C](C)CC(O)[SiH3] + [H] (hydrogen atom),95.7
O-H,CC(C)CC([O])[SiH3] + [H] (hydrogen atom),95.7
C-H,CC(C)[CH]C(O)[SiH3] + [H] (hydrogen atom),97.2
C-H,[CH2]C(C)CC(O)[SiH3] + [H] (hydrogen atom),101.8

CS(=O)(=O)C1CCC1S:

bond,radicals formed,bond dissociation enthalpy (kcal/mol)
C-S,[CH3] (methyl radical) + O=[S](=O)C1CCC1S,72.6
C-S,C[S](=O)=O + SC1[CH]CC1,74.2
C-S,CS(=O)(=O)C1[CH]CC1 + [SH] (sulfanyl radical),76.3
S-H,CS(=O)(=O)C1CCC1[S] + [H] (hydrogen atom),87.3
C-H,CS(=O)(=O)C1CC[C]1S + [H] (hydrogen atom),93.8
C-H,CS(=O)(=O)[C]1CCC1S + [H] (hydrogen atom),100.9
C-H,CS(=O)(=O)C1[CH]CC1S + [H] (hydrogen atom),101.5
C-H,CS(=O)(=O)C1C[CH]C1S + [H] (hydrogen atom),101.5
C-H,[CH2]S(=O)(=O)C1CCC1S + [H] (hydrogen atom),104.5

CC1NC(O)CCS1:

bond,radicals formed,bond dissociation enthalpy (kcal/mol)
C-C,[CH3] (methyl radical) + OC1CCS[CH]N1,85.9
C-H,C[C]1NC(O)CCS1 + [H] (hydrogen atom),90.8
C-H,CC1NC(O)C[CH]S1 + [H] (hydrogen atom),93.1
C-H,CC1N[C](O)CCS1 + [H] (hydrogen atom),93.8
N-H,CC1[N]C(O)CCS1 + [H] (hydrogen atom),96.0
C-H,CC1NC(O)[CH]CS1 + [H] (hydrogen atom),100.1
C-H,[CH2]C1NC(O)CCS1 + [H] (hydrogen atom),102.3
O-H,CC1NC([O])CCS1 + [H] (hydrogen atom),107.3

[N-]=[N+]=CC=CCN:

bond,radicals formed,bond dissociation enthalpy (kcal/mol)
C-N,[CH2]C=CC=[N+]=[N-] + [NH2] (amino radical),64.1
C-H,[N-]=[N+]=CC=C[CH]N + [H] (hydrogen atom),72.4
C-H,[N-]=[N+]=C[C]=CCN + [H] (hydrogen atom),90.8
C-H,[N-]=[N+]=[C]C=CCN + [H] (hydrogen atom),92.7
C-C,[CH]=CC=[N+]=[N-] + [CH2]N,94.6
N-H,[N-]=[N+]=CC=CC[NH] + [H] (hydrogen atom),100.2
C-C,[CH]=[N+]=[N-] + [CH]=CCN,102.6
C-H,[N-]=[N+]=CC=[C]CN + [H] (hydrogen atom),109.5